Computed conformers of OCOc1cccc(Cl)c1 (isolated molecules, atoms numbered as in the SMILES, hydrogens last, ±0.1 kcal/mol)

conformer: shape | relative energy (kcal/mol)
- 1: H11-O1-C2-O3 64°; O1-C2-O3-C4 74°; C2-O3-C4-C5 169° | 0.00
- 2: H11-O1-C2-O3 -64°; O1-C2-O3-C4 -74°; C2-O3-C4-C5 11° | 0.01
- 3: H11-O1-C2-O3 -71°; O1-C2-O3-C4 74°; C2-O3-C4-C5 -174° | 1.64
- 4: H11-O1-C2-O3 -70°; O1-C2-O3-C4 74°; C2-O3-C4-C5 6° | 1.78
- 5: H11-O1-C2-O3 64°; O1-C2-O3-C4 179°; C2-O3-C4-C5 179° | 2.18